## Geometry and vibrations (computed, gas phase, Å, at the energy minimum)

### NCC(=O)/C=C/C[N+](=O)[O-], C5H8N2O3

Vibrational wavenumbers, cm⁻¹: 27, 49, 60, 87, 117, 174, 186, 210, 287, 384, 460, 464, 527, 646, 703, 768, 804, 896, 918, 920, 958, 988, 1023, 1032, 1100, 1173, 1174, 1228, 1293, 1342, 1376, 1394, 1395, 1415, 1461, 1468, 1615, 1679, 1696, 1767, 3029, 3068, 3090, 3152, 3169, 3172, 3509, 3584
Zero-point energy: 3.784 eV
Entropy at 298.15 K (vibrations below 60 cm^-1 counted as 60): 439.1 J/(mol K)
Rotational constants (GHz): 3.082, 0.561, 0.515

18
NCC(=O)/C=C/C[N+](=O)[O-] C5H8N2O3
O -1.82 2.91 -0.36
C 0.70 1.11 -0.71
H 1.77 0.99 -0.72
H 1.01 -2.79 2.55
C 0.17 2.32 -1.40
H -1.11 0.22 -0.05
O 1.85 -1.13 0.54
C -0.28 -2.00 1.21
N -1.32 2.37 -1.33
C -0.03 0.17 -0.10
C 0.64 -0.99 0.55
H 0.43 2.32 -2.45
O -1.94 1.82 -2.23
H 0.92 -3.62 1.17
H -0.88 -1.45 1.95
N 0.36 -3.12 1.85
H -0.99 -2.35 0.46
H 0.53 3.23 -0.92

### NCC(=O)/C=C\C[N+](=O)[O-], C5H8N2O3

Vibrational wavenumbers, cm⁻¹: 20, 28, 76, 105, 106, 177, 231, 242, 331, 341, 476, 518, 554, 606, 684, 710, 766, 871, 919, 936, 958, 968, 1023, 1073, 1089, 1171, 1178, 1234, 1241, 1314, 1378, 1394, 1407, 1441, 1450, 1462, 1617, 1672, 1680, 1750, 3030, 3070, 3097, 3164, 3178, 3204, 3509, 3585
Zero-point energy: 3.784 eV
Entropy at 298.15 K (vibrations below 60 cm^-1 counted as 60): 432.4 J/(mol K)
Rotational constants (GHz): 4.359, 0.514, 0.470

18
NCC(=O)/C=C\C[N+](=O)[O-] C5H8N2O3
H -1.73 0.88 0.97
C 0.95 0.26 -0.29
O 0.30 1.26 -0.50
H -1.33 -2.01 0.97
H 2.54 1.72 -1.90
O -3.40 -1.25 1.73
N 3.04 1.42 -1.07
C -0.96 -1.09 0.56
C -1.96 -0.00 0.37
H 2.90 2.16 -0.40
H -2.07 0.32 -0.66
C 2.44 0.20 -0.58
H 0.99 -1.83 0.40
C 0.34 -0.98 0.25
O -4.27 0.09 0.27
H 2.95 -0.10 0.34
N -3.33 -0.44 0.82
H 2.61 -0.61 -1.29

### NCC(=O)/C=C\Cc1ccccc1, C11H13NO

Vibrational wavenumbers, cm⁻¹: 22, 34, 50, 65, 103, 152, 173, 214, 270, 346, 351, 376, 411, 480, 499, 533, 604, 628, 711, 717, 740, 763, 843, 864, 865, 916, 928, 942, 947, 992, 1008, 1014, 1018, 1046, 1051, 1080, 1103, 1168, 1172, 1174, 1199, 1204, 1225, 1278, 1328, 1335, 1365, 1375, 1394, 1450, 1463, 1484, 1489, 1531, 1632, 1651, 1673, 1679, 1748, 3030, 3052, 3070, 3133, 3148, 3166, 3167, 3179, 3188, 3196, 3206, 3507, 3582
Zero-point energy: 5.920 eV
Entropy at 298.15 K (vibrations below 60 cm^-1 counted as 60): 473.0 J/(mol K)
Rotational constants (GHz): 2.049, 0.357, 0.323

26
NCC(=O)/C=C\Cc1ccccc1 C11H13NO
C 3.64 -1.58 -0.43
C 1.67 -2.64 0.45
C 1.71 -0.25 0.16
C 1.04 -1.41 0.54
C -1.20 1.25 -1.03
C 1.01 1.09 0.24
C 0.14 1.30 -0.96
C 3.01 -0.35 -0.33
C -3.56 1.39 -0.12
H 0.67 1.52 -1.88
H -1.68 1.45 -1.98
H 1.76 1.88 0.27
H 3.54 0.55 -0.63
H 1.15 -3.54 0.76
H 3.46 -3.70 -0.10
H -3.57 2.46 -0.36
C 2.97 -2.74 -0.04
C -2.12 0.97 0.10
H 0.42 1.14 1.15
O -1.78 0.44 1.14
H 4.65 -1.64 -0.80
H -4.44 0.14 1.19
H -4.15 1.59 1.80
H -3.91 0.89 -1.03
N -4.47 1.12 0.96
H 0.03 -1.33 0.92

### NC/C=C/C(=O)CCN, C6H12N2O

Vibrational wavenumbers, cm⁻¹: 42, 54, 109, 145, 158, 202, 227, 271, 302, 310, 346, 459, 548, 570, 688, 776, 849, 869, 890, 907, 930, 961, 1003, 1032, 1060, 1089, 1123, 1132, 1183, 1204, 1228, 1291, 1322, 1341, 1355, 1404, 1430, 1433, 1447, 1496, 1508, 1656, 1659, 1691, 1749, 2977, 3008, 3028, 3050, 3075, 3084, 3163, 3190, 3508, 3509, 3593, 3598
Zero-point energy: 4.974 eV
Entropy at 298.15 K (vibrations below 60 cm^-1 counted as 60): 423.2 J/(mol K)
Rotational constants (GHz): 4.649, 0.622, 0.582

21
NC/C=C/C(=O)CCN C6H12N2O
H -1.37 0.80 -2.92
C -0.64 0.16 -0.34
H -0.92 2.04 0.56
C 0.38 -1.73 0.85
H -2.65 1.82 -1.23
H 0.79 -2.79 2.62
H 2.99 -1.23 1.50
N 2.38 -1.51 2.26
H 1.05 0.26 1.08
O -1.40 -0.54 -0.99
C 1.34 -2.41 1.77
H 0.34 2.01 -0.66
C -1.65 2.18 -1.47
H -1.77 2.26 -3.51
H 1.74 -3.29 1.24
H 2.95 -1.98 2.95
H -0.35 -2.35 0.35
N -1.21 1.79 -2.81
C 0.36 -0.42 0.59
C -0.67 1.66 -0.43
H -1.67 3.27 -1.43

### NC/C=C/C(=O)CF, C5H8FNO

Vibrational wavenumbers, cm⁻¹: 41, 69, 112, 142, 201, 249, 264, 285, 500, 552, 584, 601, 780, 848, 913, 935, 1003, 1021, 1036, 1094, 1125, 1168, 1202, 1268, 1310, 1323, 1358, 1390, 1431, 1483, 1492, 1659, 1684, 1750, 2975, 3049, 3072, 3131, 3162, 3227, 3512, 3602
Zero-point energy: 3.509 eV
Entropy at 298.15 K (vibrations below 60 cm^-1 counted as 60): 394.8 J/(mol K)
Rotational constants (GHz): 3.372, 1.076, 0.827

16
NC/C=C/C(=O)CF C5H8FNO
C -1.73 -0.33 0.23
H 2.21 -0.77 -1.80
F -1.57 0.39 2.53
H -0.25 -0.58 -1.88
C -2.44 -0.06 1.55
H -3.20 0.70 1.39
C -0.30 0.00 0.12
H 2.58 -0.24 0.53
N 2.48 0.54 -0.11
H 1.82 0.92 -2.04
H 0.21 0.41 0.97
C 0.33 -0.18 -1.05
H -2.91 -0.98 1.89
C 1.77 0.11 -1.31
H 3.41 0.85 -0.35
O -2.40 -0.79 -0.67